Geometry and vibrations of C=C/C=C(\C(=O)C#CC)[S@@](C)=O, C9H10O2S, calculated (isolated molecules, Å, at the energy minimum)

22
C9H10O2S
C -0.202 -1.959 1.896
H -0.623 2.931 2.528
C -0.523 -2.399 3.247
H 0.035 3.617 0.941
O 0.570 -2.129 -1.414
C 0.587 0.163 -0.981
C -0.189 -0.066 -3.563
O 1.466 1.828 -2.825
H 0.654 2.207 -0.856
H -1.498 -2.883 3.262
H 0.219 -3.117 3.593
H 0.065 0.067 -4.611
H -0.541 -1.558 3.937
C -0.112 1.513 1.044
C 0.063 -1.586 0.778
H -0.977 0.626 -3.274
H -0.390 0.659 1.642
H -0.456 -1.099 -3.358
C 0.394 1.308 -0.298
C -0.241 2.755 1.534
S 1.292 0.366 -2.638
C 0.408 -1.244 -0.586

Vibrational wavenumbers, cm⁻¹: 17, 30, 67, 80, 119, 141, 148, 164, 192, 211, 259, 278, 321, 330, 361, 376, 384, 414, 482, 587, 663, 692, 714, 770, 827, 954, 959, 970, 971, 989, 1031, 1034, 1050, 1059, 1105, 1198, 1262, 1322, 1324, 1388, 1417, 1457, 1463, 1470, 1486, 1487, 1622, 1659, 1672, 2292, 3051, 3052, 3109, 3130, 3132, 3150, 3156, 3177, 3218, 3249
Zero-point energy: 4.506 eV
Entropy at 298.15 K (vibrations below 60 cm^-1 counted as 60): 498.5 J/(mol K)
Rotational constants (GHz): 1.123, 0.534, 0.382